**Bond dissociation enthalpies, computed (isolated molecules, 298.15 K, some bonds left out, from a machine-learned potential, ±0.5 kcal/mol)**

**CN=C(CCC#N)C(=O)OC**

bond,radicals formed,bond dissociation enthalpy (kcal/mol)
C-C,[CH2]C(=NC)C(=O)OC + [CH2]C#N,72.5
C-N,methyl radical ([CH3]) + COC(=O)C(=[N])CCC#N,74.9
C-H,[CH2]N=C(CCC#N)C(=O)OC + hydrogen atom ([H]),85.0
C-C,CN=[C]CCC#N + CO[C]=O,86.2
C-C,CN=[C]C(=O)OC + [CH2]CC#N,88.7
C-H,CN=C([CH]CC#N)C(=O)OC + hydrogen atom ([H]),89.4
C-H,CN=C(C[CH]C#N)C(=O)OC + hydrogen atom ([H]),93.7
C-O,CN=C([C]=O)CCC#N + methoxy radical (C[O]),97.5
C-H,[CH2]OC(=O)C(CCC#N)=NC + hydrogen atom ([H]),99.9
C-C,[CH2]CC(=NC)C(=O)OC + [C]#N,121.7

**CN=C(CCC#N)C(C)(C)C**

bond,radicals formed,bond dissociation enthalpy (kcal/mol)
C-N,methyl radical ([CH3]) + CC(C)(C)C(=[N])CCC#N,70.4
C-C,[CH2]C(=NC)C(C)(C)C + [CH2]C#N,72.1
C-C,CN=C(CCC#N)[C](C)C + methyl radical ([CH3]),75.6
C-C,CN=[C]CCC#N + tert-butyl radical (C[C](C)C),80.7
C-C,CN=[C]C(C)(C)C + [CH2]CC#N,84.7
C-H,[CH2]N=C(CCC#N)C(C)(C)C + hydrogen atom ([H]),87.4
C-H,CN=C(C[CH]C#N)C(C)(C)C + hydrogen atom ([H]),92.3
C-H,CN=C([CH]CC#N)C(C)(C)C + hydrogen atom ([H]),93.2
C-H,[CH2]C(C)(C)C(CCC#N)=NC + hydrogen atom ([H]),101.6
C-C,[CH2]CC(=NC)C(C)(C)C + [C]#N,120.4

**CN=C(CCC#N)COC**

bond,radicals formed,bond dissociation enthalpy (kcal/mol)
C-N,methyl radical ([CH3]) + COCC(=[N])CCC#N,72.4
C-C,[CH2]C(COC)=NC + [CH2]C#N,72.5
C-O,[CH2]C(CCC#N)=NC + methoxy radical (C[O]),73.5
C-C,CN=[C]CCC#N + [CH2]OC,81.8
C-H,CN=C([CH]OC)CCC#N + hydrogen atom ([H]),83.2
C-O,CN=C(C[O])CCC#N + methyl radical ([CH3]),83.5
C-H,[CH2]N=C(CCC#N)COC + hydrogen atom ([H]),87.5
C-C,CN=[C]COC + [CH2]CC#N,88.2
C-H,CN=C([CH]CC#N)COC + hydrogen atom ([H]),89.3
C-H,CN=C(C[CH]C#N)COC + hydrogen atom ([H]),93.3
C-H,[CH2]OCC(CCC#N)=NC + hydrogen atom ([H]),97.1
C-C,[CH2]CC(COC)=NC + [C]#N,121.1

**CN=C(CCC#N)c1cccs1**

bond,radicals formed,bond dissociation enthalpy (kcal/mol)
C-C,[CH2]C(=NC)c1cccs1 + [CH2]C#N,72.7
C-N,methyl radical ([CH3]) + [N]=C(CCC#N)c1cccs1,75.0
C-H,[CH2]N=C(CCC#N)c1cccs1 + hydrogen atom ([H]),81.6
C-C,CN=[C]c1cccs1 + [CH2]CC#N,86.4
C-H,CN=C([CH]CC#N)c1cccs1 + hydrogen atom ([H]),90.6
C-H,CN=C(C[CH]C#N)c1cccs1 + hydrogen atom ([H]),92.8
C-C,CN=[C]CCC#N + [c]1cccs1,106.1
C-H,CN=C(CCC#N)c1[c]ccs1 + hydrogen atom ([H]),114.3
C-H,CN=C(CCC#N)c1c[c]cs1 + hydrogen atom ([H]),115.4
C-H,CN=C(CCC#N)c1cc[c]s1 + hydrogen atom ([H]),117.4
C-C,[CH2]CC(=NC)c1cccs1 + [C]#N,120.3

**CN=C(CCC(=O)O)C(=O)O**

bond,radicals formed,bond dissociation enthalpy (kcal/mol)
C-C,[CH2]C(=NC)C(=O)O + [CH2]C(=O)O,76.2
C-N,methyl radical ([CH3]) + [N]=C(CCC(=O)O)C(=O)O,79.1
C-H,[CH2]N=C(CCC(=O)O)C(=O)O + hydrogen atom ([H]),86.2
C-H,CN=C([CH]CC(=O)O)C(=O)O + hydrogen atom ([H]),89.8
C-C,CN=[C]CCC(=O)O + O=[C]O,90.1
C-C,CN=[C]C(=O)O + [CH2]CC(=O)O,92.9
C-C,[CH2]CC(=NC)C(=O)O + O=[C]O,94.4
C-H,CN=C(C[CH]C(=O)O)C(=O)O + hydrogen atom ([H]),94.6
C-O,CN=C(CC[C]=O)C(=O)O + hydroxyl radical ([OH]),110.2
C-O,CN=C([C]=O)CCC(=O)O + hydroxyl radical ([OH]),110.2
O-H,CN=C(CCC([O])=O)C(=O)O + hydrogen atom ([H]),110.8

**CN=C(CCC(=O)O)C(C)C**

bond,radicals formed,bond dissociation enthalpy (kcal/mol)
C-N,methyl radical ([CH3]) + CC(C)C(=[N])CCC(=O)O,72.6
C-C,[CH2]C(=NC)C(C)C + [CH2]C(=O)O,76.8
C-C,C[CH]C(CCC(=O)O)=NC + methyl radical ([CH3]),77.7
C-C,CN=[C]CCC(=O)O + isopropyl radical (C[CH]C),85.0
C-C,CN=[C]C(C)C + [CH2]CC(=O)O,87.2
C-H,[CH2]N=C(CCC(=O)O)C(C)C + hydrogen atom ([H]),88.3
C-H,CN=C([CH]CC(=O)O)C(C)C + hydrogen atom ([H]),88.5
C-H,CN=C(CCC(=O)O)[C](C)C + hydrogen atom ([H]),91.4
C-C,[CH2]CC(=NC)C(C)C + O=[C]O,94.9
C-H,CN=C(C[CH]C(=O)O)C(C)C + hydrogen atom ([H]),95.1
C-H,[CH2]C(C)C(CCC(=O)O)=NC + hydrogen atom ([H]),101.7
O-H,CN=C(CCC([O])=O)C(C)C + hydrogen atom ([H]),109.6
C-O,CN=C(CC[C]=O)C(C)C + hydroxyl radical ([OH]),110.2

**CN=C(CCC(C)=O)C(C)(C)C**

bond,radicals formed,bond dissociation enthalpy (kcal/mol)
C-N,methyl radical ([CH3]) + CC(=O)CCC(=[N])C(C)(C)C,69.4
C-C,[CH2]C(=NC)C(C)(C)C + [CH2]C(C)=O,73.7
C-C,CN=C(CCC(C)=O)[C](C)C + methyl radical ([CH3]),76.2
C-C,CN=[C]CCC(C)=O + tert-butyl radical (C[C](C)C),81.2
C-C,[CH2]CC(=NC)C(C)(C)C + acetyl radical (C[C]=O),83.9
C-C,CN=[C]C(C)(C)C + [CH2]CC(C)=O,84.3
C-C,CN=C(CC[C]=O)C(C)(C)C + methyl radical ([CH3]),84.6
C-H,[CH2]N=C(CCC(C)=O)C(C)(C)C + hydrogen atom ([H]),87.5
C-H,CN=C(C[CH]C(C)=O)C(C)(C)C + hydrogen atom ([H]),91.0
C-H,CN=C([CH]CC(C)=O)C(C)(C)C + hydrogen atom ([H]),93.5
C-H,[CH2]C(=O)CCC(=NC)C(C)(C)C + hydrogen atom ([H]),97.9
C-H,[CH2]C(C)(C)C(CCC(C)=O)=NC + hydrogen atom ([H]),101.5

**CN=C(CCCO)NC(C)=O**

bond,radicals formed,bond dissociation enthalpy (kcal/mol)
C-N,methyl radical ([CH3]) + CC(=O)NC(=[N])CCCO,79.0
C-C,[CH2]C(=NC)NC(C)=O + [CH2]CO,82.8
C-H,[CH2]N=C(CCCO)NC(C)=O + hydrogen atom ([H]),85.8
C-C,CN=C(CCCO)N[C]=O + methyl radical ([CH3]),88.6
C-N,CN=C([NH])CCCO + acetyl radical (C[C]=O),88.7
C-C,[CH2]CC(=NC)NC(C)=O + [CH2]O,89.3
C-C,CN=[C]NC(C)=O + [CH2]CCO,90.9
C-H,CN=C([CH]CCO)NC(C)=O + hydrogen atom ([H]),93.6
C-H,CN=C(CC[CH]O)NC(C)=O + hydrogen atom ([H]),95.2
C-O,[CH2]CCC(=NC)NC(C)=O + hydroxyl radical ([OH]),96.6
C-H,[CH2]C(=O)NC(CCCO)=NC + hydrogen atom ([H]),98.1
C-N,CN=[C]CCCO + CC([NH])=O,99.4
C-H,CN=C(C[CH]CO)NC(C)=O + hydrogen atom ([H]),99.6
N-H,CN=C(CCCO)[N]C(C)=O + hydrogen atom ([H]),101.2
O-H,CN=C(CCC[O])NC(C)=O + hydrogen atom ([H]),106.5